**Bond strengths, calculated (gas phase, 298.15 K, some bonds left out, ±0.5 kcal/mol)**

C=C(C)CC

| bond | radicals formed | bond dissociation enthalpy (kcal/mol) |
| --- | --- | --- |
| C-H | [CH]=C(C)CC + [H] (hydrogen atom) | 111.9 |
| C-H | [CH2]CC(=C)C + [H] (hydrogen atom) | 101.6 |
| C-C | C=[C]CC + [CH3] (methyl radical) | 99.1 |
| C-C | C=[C]C + [CH2]C (ethyl radical) | 97.8 |
| C-H | [CH2]C(=C)CC + [H] (hydrogen atom) | 88.7 |
| C-H | C=C(C)[CH]C + [H] (hydrogen atom) | 86.5 |
| C-C | [CH2]C(=C)C + [CH3] (methyl radical) | 76.5 |

COC(CN(C)C)N=O

| bond | radicals formed | bond dissociation enthalpy (kcal/mol) |
| --- | --- | --- |
| C-H | [CH2]OC(CN(C)C)N=O + [H] (hydrogen atom) | 97.6 |
| C-H | [CH2]N(C)CC(N=O)OC + [H] (hydrogen atom) | 92.8 |
| C-H | COC([CH]N(C)C)N=O + [H] (hydrogen atom) | 88.6 |
| C-N | C[N]CC(N=O)OC + [CH3] (methyl radical) | 77.9 |
| C-H | CO[C](CN(C)C)N=O + [H] (hydrogen atom) | 67.2 |
| C-O | C[O] (methoxy radical) + CN(C)C[CH]N=O | 57.3 |
| C-C | CO[CH]N=O + [CH2]N(C)C | 51.3 |
| C-N | CO[CH]CN(C)C + [N]=O | 36.7 |

C=CCCC(C#CC)C=C

| bond | radicals formed | bond dissociation enthalpy (kcal/mol) |
| --- | --- | --- |
| C-C | [C]#CC(C=C)CCC=C + [CH3] (methyl radical) | 124.9 |
| C-H | [CH]=CC(C#CC)CCC=C + [H] (hydrogen atom) | 111.2 |
| C-H | [CH]=CCCC(C#CC)C=C + [H] (hydrogen atom) | 111.0 |
| C-C | C=C[CH]CCC=C + [C]#CC | 109.3 |
| C-H | C=[C]C(C#CC)CCC=C + [H] (hydrogen atom) | 108.8 |
| C-H | C=[C]CCC(C#CC)C=C + [H] (hydrogen atom) | 107.5 |
| C-C | [CH]=C (vinyl radical) + [CH2]CC(C#CC)C=C | 100.6 |
| C-H | C=CC[CH]C(C#CC)C=C + [H] (hydrogen atom) | 100.2 |
| C-H | [CH2]C#CC(C=C)CCC=C + [H] (hydrogen atom) | 90.3 |
| C-C | C=CCC[CH]C#CC + [CH]=C (vinyl radical) | 88.4 |
| C-H | C=C[CH]CC(C#CC)C=C + [H] (hydrogen atom) | 85.8 |
| C-H | C=CCC[C](C#CC)C=C + [H] (hydrogen atom) | 77.0 |
| C-C | [CH2]C=C (allyl radical) + [CH2]C(C#CC)C=C | 76.6 |
| C-C | [CH2]CC=C + C=C[CH]C#CC | 67.5 |